## Electron affinities of radicals, calculated (gas phase, 298.15 K, machine-learned potential, ±0.7 kcal/mol)

radical                                     anion                                        electron affinity (kcal/mol)
CCc1ccc2cc([N]C)cnc2c1                      CCc1ccc2cc([N-]C)cnc2c1                      47.0
CCc1ccc2cnc(NC[N]C(C)=O)cc2c1               CCc1ccc2cnc(NC[N-]C(C)=O)cc2c1               69.6
[CH2]C(=O)NCNc1cc2cc(CC)ccc2cn1             [CH2-]C(=O)NCNc1cc2cc(CC)ccc2cn1             42.1
CCc1ccc2cnccc2c1[N]S(=O)(=O)C1CCCCC1        CCc1ccc2cnccc2c1[N-]S(=O)(=O)C1CCCCC1        72.6
CCc1ccc2cnccc2c1NS(=O)(=O)[C]1CCCCC1        CCc1ccc2cnccc2c1NS(=O)(=O)[C-]1CCCCC1        48.9
CCc1cccc(C(=O)OC)c1N(C([O])=O)c1ccnnc1      CCc1cccc(C(=O)OC)c1N(C(=O)[O-])c1ccnnc1      99.9
CCc1cccc([NH])c1S(=O)(=O)c1cc(C(F)(F)F)on1  CCc1cccc([NH-])c1S(=O)(=O)c1cc(C(F)(F)F)on1  66.5